**Calculated conformers (gas phase, atoms numbered as in the SMILES, hydrogens last, ±0.4 kJ/mol)**

N#C[C@@H]1C[C@H](Cl)CC[C@H]1F

conformer,shape,relative energy (kJ/mol)
1,C2 on C3 equatorial; Cl6 on C5 equatorial; F10 on C9 equatorial,0.0
2,C2 on C3 axial; Cl6 on C5 axial; F10 on C9 axial,2.4
3,differs in other angles,20.0
4,differs in other angles,25.5

19
N#C[C@@H]1C[C@H](Cl)CC[C@H]1F conformer 1, 0.0 kJ/mol
N 1.04 -3.60 0.16
C 0.51 -2.57 0.14
C -0.13 -1.26 0.08
C 0.26 -0.54 -1.22
C -0.39 0.84 -1.26
Cl 0.10 1.66 -2.77
C 0.00 1.68 -0.06
C -0.40 0.96 1.22
C 0.24 -0.41 1.29
F -0.20 -1.06 2.44
H -1.22 -1.41 0.11
H 1.35 -0.42 -1.26
H -0.04 -1.13 -2.08
H -1.47 0.74 -1.32
H -0.48 2.65 -0.12
H 1.08 1.84 -0.09
H -0.10 1.53 2.10
H -1.48 0.83 1.26
H 1.33 -0.33 1.36

19
N#C[C@@H]1C[C@H](Cl)CC[C@H]1F conformer 2, 2.4 kJ/mol
N 1.50 1.04 2.71
C 1.31 0.91 1.57
C 1.15 0.73 0.13
C -0.12 1.38 -0.45
C -1.40 0.61 -0.18
Cl -1.89 0.80 1.54
C -1.27 -0.86 -0.52
C -0.07 -1.50 0.16
C 1.21 -0.77 -0.20
F 1.41 -0.86 -1.58
H 2.02 1.19 -0.33
H 0.01 1.40 -1.54
H -0.20 2.41 -0.10
H -2.21 1.07 -0.74
H -1.16 -0.94 -1.60
H -2.19 -1.38 -0.24
H 0.03 -2.54 -0.14
H -0.18 -1.47 1.24
H 2.08 -1.22 0.28

19
N#C[C@@H]1C[C@H](Cl)CC[C@H]1F conformer 3, 20.0 kJ/mol
N -0.19 -2.57 1.75
C 0.37 -1.81 1.07
C 1.05 -0.85 0.20
C 1.10 0.57 0.83
C -0.03 1.46 0.32
Cl -0.29 2.79 1.49
C -1.30 0.68 0.10
C -1.10 -0.34 -1.04
C 0.33 -0.83 -1.15
F 1.06 0.04 -1.96
H 2.06 -1.22 0.05
H 1.02 0.48 1.91
H 2.06 1.02 0.61
H 0.27 1.96 -0.60
H -2.12 1.35 -0.13
H -1.56 0.16 1.03
H -1.76 -1.19 -0.89
H -1.36 0.10 -2.00
H 0.38 -1.81 -1.62

19
N#C[C@@H]1C[C@H](Cl)CC[C@H]1F conformer 4, 25.5 kJ/mol
N -0.64 -3.21 -1.79
C -0.37 -2.16 -1.40
C 0.01 -0.85 -0.87
C 0.91 -1.03 0.37
C 0.94 0.22 1.26
Cl -0.22 0.05 2.63
C 0.60 1.47 0.47
C -0.81 1.40 -0.13
C -1.22 -0.01 -0.53
F -2.04 0.05 -1.64
H 0.55 -0.32 -1.65
H 1.93 -1.24 0.03
H 0.58 -1.89 0.95
H 1.91 0.31 1.74
H 0.71 2.35 1.09
H 1.34 1.55 -0.33
H -0.86 2.01 -1.03
H -1.54 1.80 0.58
H -1.79 -0.51 0.26

N#C[C@@](N)(CCF)C(N)=O

conformer,shape,relative energy (kJ/mol)
1,C2-C3-N4-H11 80°; C2-C3-C5-C6 -53°; C3-C5-C6-F7 -66°; C2-C3-C8-N9 137°; C3-C8-N9-H17 175°,0.0
2,C2-C3-N4-H11 39°; C2-C3-C5-C6 174°; C3-C5-C6-F7 64°; C2-C3-C8-N9 100°; C3-C8-N9-H17 -176°,3.9
3,C2-C3-N4-H11 171°; C2-C3-C5-C6 -53°; C3-C5-C6-F7 -63°; C2-C3-C8-N9 93°; C3-C8-N9-H17 -2°,6.8
4,C2-C3-N4-H11 -160°; C2-C3-C5-C6 -62°; C3-C5-C6-F7 72°; C2-C3-C8-N9 -21°; C3-C8-N9-H17 180°,9.4
5,C2-C3-N4-H11 68°; C2-C3-C5-C6 -173°; C3-C5-C6-F7 -65°; C2-C3-C8-N9 129°; C3-C8-N9-H17 19°,12.0

18
N#C[C@@](N)(CCF)C(N)=O conformer 1, 0.0 kJ/mol
N 1.16 1.86 -1.90
C 0.69 1.25 -1.03
C 0.01 0.44 -0.00
N -1.44 0.48 -0.16
C 0.52 -1.01 -0.07
C 0.44 -1.65 -1.44
F -0.89 -1.82 -1.82
C 0.44 0.98 1.38
N -0.56 1.10 2.26
O 1.61 1.22 1.61
H -1.73 -0.16 -0.89
H -1.75 1.41 -0.41
H -0.05 -1.60 0.65
H 1.56 -1.00 0.24
H 0.90 -2.64 -1.41
H 0.93 -1.04 -2.20
H -0.35 1.38 3.20
H -1.49 0.82 1.99

18
N#C[C@@](N)(CCF)C(N)=O conformer 2, 3.9 kJ/mol
N -2.00 2.51 0.43
C -1.31 1.61 0.22
C -0.40 0.49 -0.09
N -0.26 0.43 -1.55
C 0.91 0.71 0.69
C 1.89 -0.44 0.60
F 2.33 -0.61 -0.72
C -1.09 -0.79 0.45
N -1.72 -1.51 -0.50
O -1.04 -1.07 1.63
H -0.21 1.36 -1.93
H 0.61 -0.04 -1.78
H 0.66 0.84 1.75
H 1.38 1.63 0.34
H 1.43 -1.38 0.91
H 2.77 -0.24 1.21
H -2.25 -2.32 -0.22
H -1.71 -1.18 -1.44

18
N#C[C@@](N)(CCF)C(N)=O conformer 3, 6.8 kJ/mol
N 1.00 -1.57 -2.07
C 0.65 -1.01 -1.12
C 0.19 -0.26 0.06
N 1.34 0.48 0.59
C -1.03 0.60 -0.33
C -0.81 1.50 -1.52
F 0.18 2.44 -1.25
C -0.27 -1.32 1.10
N 0.69 -1.67 1.97
O -1.40 -1.76 1.08
H 1.01 1.11 1.31
H 1.73 1.07 -0.14
H -1.31 1.19 0.54
H -1.86 -0.07 -0.54
H -1.72 2.04 -1.76
H -0.49 0.93 -2.40
H 1.61 -1.27 1.88
H 0.50 -2.41 2.62

18
N#C[C@@](N)(CCF)C(N)=O conformer 4, 9.4 kJ/mol
N -2.29 1.14 0.95
C -1.36 0.72 0.40
C -0.26 0.04 -0.31
N -0.09 0.65 -1.62
C 1.06 0.13 0.46
C 1.57 1.54 0.66
F 0.77 2.20 1.59
C -0.57 -1.48 -0.44
N -1.46 -2.01 0.42
O 0.05 -2.12 -1.27
H 0.42 -0.02 -2.19
H -0.99 0.79 -2.07
H 0.96 -0.36 1.43
H 1.79 -0.43 -0.12
H 1.53 2.10 -0.26
H 2.58 1.52 1.05
H -1.67 -2.99 0.33
H -2.05 -1.43 0.99